## Bond lengths and angles, computed (isolated molecules, atoms numbered as in the SMILES, hydrogens last)

### C=C[C@H](O)/C=C\C(=O)C(=O)OC

bond	length (Å)
C1=C2	1.331
C2-C3	1.508
C3-O4	1.418
C3-C5	1.499
C5=C6	1.341
C6-C7	1.468
C7=O8	1.213
C7-C9	1.538
C9=O10	1.206
C9-O11	1.325
O11-C12	1.434

angle	value (degrees)
C1-C2-C3	123.9
C2-C3-O4	113.0
C2-C3-C5	109.4
O4-C3-C5	105.4
C3-C5-C6	127.7
C5-C6-C7	123.3
C6-C7-O8	125.2
C6-C7-C9	114.7
O8-C7-C9	120.1
C7-C9-O10	122.9
C7-C9-O11	111.8
O10-C9-O11	125.3
C9-O11-C12	114.2

### COc1ccc(-c2ccc(P(C)C)o2)cc1

bond	length (Å)
C1-O2	1.414
O2-C3	1.358
C3:C4	1.398
C4:C5	1.380
C5:C6	1.402
C6-C7	1.455
C7:C8	1.364
C8:C9	1.426
C9:C10	1.362
C10-P11	1.802
P11-C12	1.838
P11-C13	1.839
C10:O14	1.376
C6:C15	1.392
C15:C16	1.393
C16:C3	1.391
O14:C7	1.361

angle	value (degrees)
C1-O2-C3	116.9
O2-C3-C4	115.7
O2-C3-C16	124.6
C4-C3-C16	119.7
C3-C4-C5	120.2
C4-C5-C6	120.9
C5-C6-C7	120.4
C5-C6-C15	118.4
C7-C6-C15	121.2
C6-C7-C8	133.1
C6-C7-O14	117.1
C8-C7-O14	109.9
C7-C8-C9	106.3
C8-C9-C10	107.1

### COC(=O)CC(=O)/C=C/CC1CC1

bond	length (Å)
C1-O2	1.434
O2-C3	1.337
C3=O4	1.206
C3-C5	1.508
C5-C6	1.524
C6=O7	1.214
C6-C8	1.475
C8=C9	1.338
C9-C10	1.494
C10-C11	1.519
C11-C12	1.500
C12-C13	1.508
C13-C11	1.502

angle	value (degrees)
C1-O2-C3	114.7
O2-C3-O4	123.8
O2-C3-C5	110.9
O4-C3-C5	125.3
C3-C5-C6	112.7
C5-C6-O7	120.5
C5-C6-C8	118.7
O7-C6-C8	120.8
C6-C8-C9	124.3
C8-C9-C10	123.9
C9-C10-C11	113.3
C10-C11-C12	120.9
C10-C11-C13	122.1
C12-C11-C13	60.3

### O=Cc1cc(/C=N/O)cc2c1CNCC2

bond	length (Å)
O1=C2	1.211
C2-C3	1.478
C3:C4	1.388
C4:C5	1.395
C5-C6	1.462
C6=N7	1.277
N7-O8	1.397
C5:C9	1.389
C9:C10	1.397
C10:C11	1.395
C11-C12	1.508
C12-N13	1.456
N13-C14	1.454
C14-C15	1.516
C11:C3	1.413
C15-C10	1.508

angle	value (degrees)
O1-C2-C3	126.2
C2-C3-C4	115.4
C2-C3-C11	123.5
C4-C3-C11	121.0
C3-C4-C5	120.6
C4-C5-C6	122.4
C4-C5-C9	118.2
C6-C5-C9	119.5
C5-C6-N7	120.8
C6-N7-O8	110.4
C5-C9-C10	122.1
C9-C10-C11	119.7
C9-C10-C15	119.1
C11-C10-C15	121.2

### N#Cc1nnnn1[C@H](O)c1cncc(C(=O)O)c1C(N)=O

bond	length (Å)
N1#C2	1.156
C2-C3	1.423
C3:N4	1.321
N4:N5	1.348
N5:N6	1.294
N6:N7	1.339
N7-C8	1.489
C8-O9	1.373
C8-C10	1.515
C10:C11	1.389
C11:N12	1.332
N12:C13	1.327
C13:C14	1.399
C14-C15	1.488
C15=O16	1.207
C15-O17	1.339
C14:C18	1.398
C18-C19	1.511
C19-N20	1.334
C19=O21	1.229
N7:C3	1.346
C18:C10	1.401

angle	value (degrees)
N1-C2-C3	177.0
C2-C3-N4	124.1
C2-C3-N7	127.0
N4-C3-N7	108.8
C3-N4-N5	105.6
N4-N5-N6	110.9
N5-N6-N7	107.1
N6-N7-C8	119.9
N6-N7-C3	107.6
C8-N7-C3	132.5
N7-C8-O9	110.4
N7-C8-C10	109.3
O9-C8-C10	115.3
C8-C10-C11	117.0

### NC#CC[N+](=O)[O-]

bond	length (Å)
N1-C2	1.349
C2#C3	1.205
C3-C4	1.447
C4-N5	1.511
N5=O6	1.219
N5-O7	1.219

angle	value (degrees)
N1-C2-C3	176.6
C2-C3-C4	178.4
C3-C4-N5	110.4
C4-N5-O6	117.0
C4-N5-O7	117.0
O6-N5-O7	125.9